# Conformers, computed (isolated molecules, atoms numbered as in the SMILES, hydrogens last, machine-learned potential, ±0.1 kcal/mol)

## C=CC[N@]1C[C@H]1c1ccc(OC)cc1

{"conformer": "1", "shape": "C1-C2-C3-N4 -1°; C2-C3-N4-C5 154°; C5-C6-C7-C8 -128°; C9-C10-O11-C12 -180°", "delta_e_kcal_per_mol": 0.00}
{"conformer": "2", "shape": "C1-C2-C3-N4 -124°; C2-C3-N4-C5 153°; C5-C6-C7-C8 -130°; C9-C10-O11-C12 -1°", "delta_e_kcal_per_mol": 0.50}
{"conformer": "3", "shape": "C1-C2-C3-N4 122°; C2-C3-N4-C5 -86°; C5-C6-C7-C8 50°; C9-C10-O11-C12 179°", "delta_e_kcal_per_mol": 0.53}
{"conformer": "4", "shape": "C1-C2-C3-N4 125°; C2-C3-N4-C5 -87°; C5-C6-C7-C8 -127°; C9-C10-O11-C12 -179°", "delta_e_kcal_per_mol": 0.55}
{"conformer": "5", "shape": "C1-C2-C3-N4 -2°; C2-C3-N4-C5 -87°; C5-C6-C7-C8 -128°; C9-C10-O11-C12 1°", "delta_e_kcal_per_mol": 0.59}

## C=CC[N@]1C[C@@H]1c1ccc(OC)cc1

{"conformer": "1", "shape": "C1-C2-C3-N4 -125°; C2-C3-N4-C5 163°; C5-C6-C7-C8 -162°; C9-C10-O11-C12 179°", "delta_e_kcal_per_mol": 0.00}
{"conformer": "2", "shape": "C1-C2-C3-N4 4°; C2-C3-N4-C5 163°; C5-C6-C7-C8 -156°; C9-C10-O11-C12 -180°", "delta_e_kcal_per_mol": 0.04}
{"conformer": "3", "shape": "C1-C2-C3-N4 125°; C2-C3-N4-C5 -87°; C5-C6-C7-C8 -152°; C9-C10-O11-C12 -180°", "delta_e_kcal_per_mol": 0.18}
{"conformer": "4", "shape": "C1-C2-C3-N4 125°; C2-C3-N4-C5 -88°; C5-C6-C7-C8 -154°; C9-C10-O11-C12 -1°", "delta_e_kcal_per_mol": 0.26}
{"conformer": "5", "shape": "C1-C2-C3-N4 0°; C2-C3-N4-C5 -89°; C5-C6-C7-C8 -150°; C9-C10-O11-C12 -179°", "delta_e_kcal_per_mol": 0.26}

## C=CC[N@]1C[C@H]1c1ccc([N+](=O)[O-])cc1

{"conformer": "1", "shape": "C1-C2-C3-N4 -123°; C2-C3-N4-C5 153°; C5-C6-C7-C8 -127°; C9-C10-N11-O12 0°", "delta_e_kcal_per_mol": 0.00}
{"conformer": "2", "shape": "C1-C2-C3-N4 124°; C2-C3-N4-C5 -85°; C5-C6-C7-C8 -127°; C9-C10-N11-O12 1°", "delta_e_kcal_per_mol": 0.16}
{"conformer": "3", "shape": "C1-C2-C3-N4 -3°; C2-C3-N4-C5 -88°; C5-C6-C7-C8 53°; C9-C10-N11-O12 -180°", "delta_e_kcal_per_mol": 0.26}

## C=CC[N@]1C[C@H]1c1ccco1

{"conformer": "1", "shape": "C1-C2-C3-N4 -121°; C2-C3-N4-C5 153°; C5-C6-C7-C8 70°", "delta_e_kcal_per_mol": 0.00}
{"conformer": "2", "shape": "C1-C2-C3-N4 123°; C2-C3-N4-C5 -87°; C5-C6-C7-C8 69°", "delta_e_kcal_per_mol": 0.06}
{"conformer": "3", "shape": "C1-C2-C3-N4 -2°; C2-C3-N4-C5 -88°; C5-C6-C7-C8 70°", "delta_e_kcal_per_mol": 0.09}